Bond dissociation enthalpies, calculated (gas phase, 298.15 K, from a machine-learned potential, ±0.6 kcal/mol)

**CC#CCCCS(C)(=O)=O**

| bond | radicals formed | bond dissociation enthalpy (kcal/mol) |
| --- | --- | --- |
| C-C | [CH3] + [C]#CCCCS(C)(=O)=O | 125.3 |
| C-C | [C]#CC + [CH2]CCS(C)(=O)=O | 125.0 |
| C-C | [CH2]C#CC + [CH2]CS(C)(=O)=O | 77.7 |
| C-C | [CH2]CC#CC + [CH2]S(C)(=O)=O | 94.0 |
| C-S | [CH2]CCC#CC + C[S](=O)=O | 72.7 |
| C-S | CC#CCCC[S](=O)=O + [CH3] | 71.2 |
| C-H | [CH2]C#CCCCS(C)(=O)=O + [H] | 91.0 |
| C-H | CC#C[CH]CCS(C)(=O)=O + [H] | 88.4 |
| C-H | CC#CC[CH]CS(C)(=O)=O + [H] | 98.6 |
| C-H | CC#CCC[CH]S(C)(=O)=O + [H] | 100.9 |
| C-H | [CH2]S(=O)(=O)CCCC#CC + [H] | 103.7 |

**CC(=O)Oc1cc(S(C)(=O)=O)n[nH]1**

| bond | radicals formed | bond dissociation enthalpy (kcal/mol) |
| --- | --- | --- |
| C-C | [CH3] + CS(=O)(=O)c1cc(O[C]=O)[nH]n1 | 97.9 |
| C-O | C[C]=O + CS(=O)(=O)c1cc([O])[nH]n1 | 68.9 |
| C-O | CC([O])=O + CS(=O)(=O)c1c[c][nH]n1 | 106.2 |
| C-S | CC(=O)Oc1c[c]n[nH]1 + C[S](=O)=O | 84.7 |
| C-S | CC(=O)Oc1cc([S](=O)=O)n[nH]1 + [CH3] | 73.3 |
| C-H | [CH2]C(=O)Oc1cc(S(C)(=O)=O)n[nH]1 + [H] | 98.3 |
| C-H | CC(=O)Oc1[c]c(S(C)(=O)=O)n[nH]1 + [H] | 123.8 |
| C-H | [CH2]S(=O)(=O)c1cc(OC(C)=O)[nH]n1 + [H] | 104.8 |
| N-H | CC(=O)OC1=CC(S(C)(=O)=O)=N[N]1 + [H] | 104.1 |

**CC(=O)NC1CCN(c2ccccc2)C(=O)C1**

| bond | radicals formed | bond dissociation enthalpy (kcal/mol) |
| --- | --- | --- |
| C-C | [CH3] + O=[C]NC1CCN(c2ccccc2)C(=O)C1 | 88.6 |
| C-N | C[C]=O + [NH]C1CCN(c2ccccc2)C(=O)C1 | 97.6 |
| C-N | CC([NH])=O + O=C1C[CH]CCN1c1ccccc1 | 95.1 |
| C-N | CC(=O)NC1CC[N]C(=O)C1 + [c]1ccccc1 | 103.9 |
| C-H | [CH2]C(=O)NC1CCN(c2ccccc2)C(=O)C1 + [H] | 98.4 |
| N-H | CC(=O)[N]C1CCN(c2ccccc2)C(=O)C1 + [H] | 107.9 |
| C-H | CC(=O)N[C]1CCN(c2ccccc2)C(=O)C1 + [H] | 94.5 |
| C-H | CC(=O)NC1[CH]CN(c2ccccc2)C(=O)C1 + [H] | 100.1 |
| C-H | CC(=O)NC1C[CH]N(c2ccccc2)C(=O)C1 + [H] | 90.8 |
| C-H | CC(=O)NC1CCN(c2[c]cccc2)C(=O)C1 + [H] | 111.9 |
| C-H | CC(=O)NC1CCN(c2c[c]ccc2)C(=O)C1 + [H] | 112.6 |
| C-H | CC(=O)NC1CCN(c2cc[c]cc2)C(=O)C1 + [H] | 113.2 |
| C-H | CC(=O)NC1[CH]C(=O)N(c2ccccc2)CC1 + [H] | 93.8 |

**O=C(CCc1ccccc1)NC[N+](=O)[O-]**

| bond | radicals formed | bond dissociation enthalpy (kcal/mol) |
| --- | --- | --- |
| C-C | O=[C]NC[N+](=O)[O-] + [CH2]Cc1ccccc1 | 92.6 |
| C-C | [CH2]C(=O)NC[N+](=O)[O-] + [CH2]c1ccccc1 | 75.7 |
| C-C | [CH2]CC(=O)NC[N+](=O)[O-] + [c]1ccccc1 | 104.3 |
| C-N | O=[C]CCc1ccccc1 + [NH]C[N+](=O)[O-] | 97.3 |
| C-N | [NH]C(=O)CCc1ccccc1 + [CH2][N+](=O)[O-] | 98.1 |
| C-H | O=C([CH]Cc1ccccc1)NC[N+](=O)[O-] + [H] | 94.8 |
| C-H | O=C(C[CH]c1ccccc1)NC[N+](=O)[O-] + [H] | 88.6 |
| C-H | O=C(CCc1[c]cccc1)NC[N+](=O)[O-] + [H] | 113.8 |
| C-H | O=C(CCc1c[c]ccc1)NC[N+](=O)[O-] + [H] | 112.8 |
| C-H | O=C(CCc1cc[c]cc1)NC[N+](=O)[O-] + [H] | 113.1 |
| N-H | O=C(CCc1ccccc1)[N]C[N+](=O)[O-] + [H] | 111.1 |
| C-H | O=C(CCc1ccccc1)N[CH][N+](=O)[O-] + [H] | 88.1 |
| C-N | [CH2]NC(=O)CCc1ccccc1 + O=[N+][O-] | 56.0 |